**Computed isomers (gas phase, 298.15 K, ±0.6 kcal/mol)**

C12H21NO3:

isomer	ΔH relative to the lowest isomer listed (kcal/mol)
CCO[C@@]12CC[C@@H](/C=N\O)C[C@H]1CCCO2	75.6
CC(=O)[C@@]1(CCO)COCC[C@H]2NCC[C@@H]21	60.4
COC(=O)C1([C@@H](O)N2CCC2)CCCCC1	58.1
CC(=O)[C@@H]1C[C@]2(C(C)(C)C)C[C@@H](N)O[C@]12O	44.6
CC(C)(C)[C@@H]1CC[C@@H](C(=O)O)[C@H](C(N)=O)C1	0.0

C9H19NO:

isomer	ΔH relative to the lowest isomer listed (kcal/mol)
CC(C)(C)C1CCN(O)CC1	20.2
CC(C)C[C@@](N)(O)C1CCC1	4.0
CC[C@@]1(OC)CNCC[C@@H]1C	3.2
CN1CCO[C@@H](C(C)(C)C)C1	2.3
CC[C@@H](OC)C1(N)CCCC1	0.6
CC[C@@H]1CCC[C@H](N(C)C)O1	0.0